**Proton affinities (computed, gas phase, 298.15 K, ±0.02 eV)**

CC(=O)CC(=S)c1ccc(Cl)cc1:

ion formed: atom | proton affinity (eV)
CC(=[OH+])CC(=S)c1ccc(Cl)cc1: O | 9.033
CC(=O)CC(=[SH+])c1ccc(Cl)cc1: S | 8.985

CC(=O)OCC(=O)NC[SiH3]:

CC(=O)OCC(=[OH+])NC[SiH3]: O | 9.445

NNC1OCNC(F)(OC(=O)c2cncnc2S(N)(=O)=O)C1(F)Br:

NS(=O)(=O)c1ncncc1C(=O)OC1(F)NCOC(N[NH3+])C1(F)Br: N | 9.608
N[NH2+]C1OCNC(F)(OC(=O)c2cncnc2S(N)(=O)=O)C1(F)Br: N | 9.543
NNC1OC[NH2+]C(F)(OC(=O)c2cncnc2S(N)(=O)=O)C1(F)Br: N | 9.380
NNC1OCNC(F)(OC(=O)c2cnc[nH+]c2S(N)(=O)=O)C1(F)Br: N | 9.094
NNC1OCNC(F)(OC(=O)c2c[nH+]cnc2S(N)(=O)=O)C1(F)Br: N | 8.880
NNC1OCNC(F)(OC(=[OH+])c2cncnc2S(N)(=O)=O)C1(F)Br: O | 8.673
NNC1OCNC(F)(OC(=O)c2cncnc2S(N)(=O)=[OH+])C1(F)Br: O | 8.542

COC(C)=NCS(C)(=O)=O:

COC(C)=[NH+]CS(C)(=O)=O: N | 9.605